Reaction enthalpies from bond strengths, computed (isolated molecules, 298.15 K, bond dissociation enthalpies in kJ/mol, ±2 kJ/mol)

CC(C)C1CCOCO1 + ClCl -> CC(C)C1OCOCC1Cl + Cl
Broken: C-H in CC(C)C1CCOCO1 426, Cl-Cl in ClCl 242
Formed: C-Cl in CC(C)C1OCOCC1Cl 364, H-Cl in Cl 431
ΔH = 668 - 795 = -127 kJ/mol

CC(C)C1CNCOC1 + OO -> OC1CNCOC1 + CC(C)O
Broken: C-C in CC(C)C1CNCOC1 367, O-O in OO 210
Formed: C-O in OC1CNCOC1 410, C-O in CC(C)O 399
ΔH = 577 - 809 = -232 kJ/mol